# Vibrations (computed, gas phase, harmonic)

## CC1(C)CCS[C@@H]([N+](=O)[O-])[C@]1(F)B(O)O, C7H13BFNO4S

Harmonic vibrations (cm^-1): 47, 59, 91, 143, 149, 169, 187, 222, 233, 255, 260, 287, 298, 299, 318, 352, 374, 413, 438, 457, 500, 509, 531, 554, 581, 593, 619, 697, 730, 781, 804, 842, 910, 919, 946, 962, 973, 1006, 1024, 1033, 1039, 1053, 1072, 1119, 1152, 1197, 1230, 1250, 1274, 1295, 1317, 1336, 1378, 1389, 1396, 1410, 1431, 1446, 1475, 1485, 1499, 1501, 1513, 1526, 1616, 3031, 3036, 3045, 3064, 3086, 3093, 3109, 3112, 3118, 3127, 3147, 3852, 3860
Zero-point energy: 136.7 kcal/mol
Entropy at 298.15 K (vibrations below 60 cm^-1 counted as 60): 506.4 J/(mol K)
Rotational constants (GHz): 0.658, 0.641, 0.411

## CC(=O)N/C=C/c1cccc(S(C)(=O)=O)c1, C11H13NO3S

Harmonic vibrations (cm^-1): 13, 28, 35, 54, 63, 101, 121, 134, 208, 208, 224, 236, 263, 312, 318, 327, 395, 433, 438, 491, 494, 514, 540, 593, 612, 629, 652, 699, 713, 779, 809, 845, 890, 926, 936, 975, 977, 984, 989, 1000, 1003, 1013, 1058, 1107, 1124, 1185, 1189, 1202, 1240, 1272, 1309, 1316, 1333, 1346, 1351, 1378, 1405, 1448, 1459, 1463, 1477, 1496, 1516, 1540, 1620, 1645, 1713, 1772, 3054, 3060, 3128, 3147, 3166, 3170, 3176, 3188, 3192, 3202, 3215, 3225, 3641
Zero-point energy: 142.2 kcal/mol
Entropy at 298.15 K (vibrations below 60 cm^-1 counted as 60): 547.0 J/(mol K)
Rotational constants (GHz): 1.378, 0.161, 0.149

## CC(=O)N/C=C\c1cccc(S(C)(=O)=O)c1, C11H13NO3S

Harmonic vibrations (cm^-1): 28, 38, 40, 47, 59, 114, 118, 156, 186, 211, 229, 261, 266, 317, 320, 415, 420, 439, 455, 497, 512, 540, 567, 612, 618, 635, 689, 699, 721, 761, 778, 826, 889, 944, 953, 976, 978, 988, 1002, 1005, 1007, 1014, 1060, 1105, 1118, 1125, 1182, 1187, 1234, 1254, 1286, 1314, 1342, 1352, 1375, 1406, 1422, 1453, 1459, 1463, 1478, 1496, 1503, 1533, 1616, 1645, 1703, 1774, 3056, 3060, 3134, 3160, 3166, 3176, 3182, 3188, 3199, 3201, 3216, 3226, 3632
Zero-point energy: 142.7 kcal/mol
Entropy at 298.15 K (vibrations below 60 cm^-1 counted as 60): 540.7 J/(mol K)
Rotational constants (GHz): 0.688, 0.289, 0.221

## C#CNc1nncn1B(O)O, C4H5BN4O2

Harmonic vibrations (cm^-1): 67, 78, 135, 142, 197, 299, 319, 373, 403, 452, 492, 519, 529, 567, 609, 644, 650, 680, 696, 718, 817, 869, 965, 1021, 1030, 1066, 1113, 1159, 1213, 1282, 1409, 1418, 1480, 1494, 1549, 1616, 2204, 3289, 3465, 3585, 3748, 3879
Zero-point energy: 69.0 kcal/mol
Entropy at 298.15 K (vibrations below 60 cm^-1 counted as 60): 410.1 J/(mol K)
Rotational constants (GHz): 1.430, 1.195, 0.683